A relaxed molecule: calculated positions (Å); atoms in the order of the SMILES, hydrogens last

| atom | x (Å) | y (Å) | z (Å) |
| --- | --- | --- | --- |
| C1 | -0.566 | 0.584 | -1.875 |
| S2 | -1.465 | 0.709 | -0.328 |
| O3 | -2.754 | -0.013 | -0.555 |
| C4 | -0.547 | -0.599 | 0.621 |
| O5 | -0.911 | -1.817 | 0.059 |
| C6 | 0.965 | -0.524 | 0.636 |
| C7 | 1.518 | 0.722 | 1.269 |
| F8 | 2.849 | 0.666 | 1.355 |
| F9 | 1.214 | 1.822 | 0.559 |
| F10 | 1.043 | 0.911 | 2.505 |
| H11 | 0.399 | 1.077 | -1.782 |
| H12 | -0.465 | -0.467 | -2.140 |
| H13 | -1.176 | 1.100 | -2.611 |
| H14 | -0.952 | -0.479 | 1.632 |
| H15 | -1.851 | -1.715 | -0.182 |
| H16 | 1.366 | -0.605 | -0.372 |
| H17 | 1.335 | -1.373 | 1.210 |

Bonds of each atom but hydrogen, with their lengths:
C1: S2 1.794, H11 1.088, H12 1.089, H13 1.086
S2: C1 1.794, O3 1.495, C4 1.859
O3: S2 1.495
C4: S2 1.859, O5 1.390, C6 1.514, H14 1.096
O5: C4 1.390, H15 0.976
C6: C4 1.514, C7 1.503, H16 1.088, H17 1.090
C7: C6 1.503, F8 1.335, F9 1.344, F10 1.338
F8: C7 1.335
F9: C7 1.344
F10: C7 1.338

Double bond: S2=O3

SMILES: C[S@@](=O)[C@@H](O)CC(F)(F)F